**Computed bond lengths and angles (gas phase, atoms numbered as in the SMILES, hydrogens last)**

Cc1ccc([N+](=O)[O-])nn1

{"bond": "C1-C2", "length_angstrom": 1.495}
{"bond": "C2:C3", "length_angstrom": 1.403}
{"bond": "C3:C4", "length_angstrom": 1.372}
{"bond": "C4:C5", "length_angstrom": 1.391}
{"bond": "C5-N6", "length_angstrom": 1.485}
{"bond": "N6=O7", "length_angstrom": 1.226}
{"bond": "N6-O8", "length_angstrom": 1.211}
{"bond": "C5:N9", "length_angstrom": 1.309}
{"bond": "N9:N10", "length_angstrom": 1.334}
{"bond": "N10:C2", "length_angstrom": 1.334}
{"bond": "C1-H11", "length_angstrom": 1.089}
{"bond": "C1-H12", "length_angstrom": 1.089}
{"bond": "C1-H13", "length_angstrom": 1.085}
{"bond": "C3-H14", "length_angstrom": 1.081}
{"bond": "C4-H15", "length_angstrom": 1.077}

{"angle": "C1-C2-C3", "value_degrees": 121.4}
{"angle": "C1-C2-N10", "value_degrees": 116.3}
{"angle": "C3-C2-N10", "value_degrees": 122.3}
{"angle": "C2-C3-C4", "value_degrees": 118.3}
{"angle": "C3-C4-C5", "value_degrees": 115.0}
{"angle": "C4-C5-N6", "value_degrees": 118.8}
{"angle": "C4-C5-N9", "value_degrees": 125.9}
{"angle": "N6-C5-N9", "value_degrees": 115.3}
{"angle": "C5-N6-O7", "value_degrees": 115.6}
{"angle": "C5-N6-O8", "value_degrees": 118.5}
{"angle": "O7-N6-O8", "value_degrees": 125.9}
{"angle": "C5-N9-N10", "value_degrees": 118.8}
{"angle": "N9-N10-C2", "value_degrees": 119.7}

N/C=C/OP(=O)(O)O

{"bond": "N1-C2", "length_angstrom": 1.396}
{"bond": "C2=C3", "length_angstrom": 1.330}
{"bond": "C3-O4", "length_angstrom": 1.399}
{"bond": "O4-P5", "length_angstrom": 1.576}
{"bond": "P5=O6", "length_angstrom": 1.456}
{"bond": "P5-O7", "length_angstrom": 1.577}
{"bond": "P5-O8", "length_angstrom": 1.576}
{"bond": "N1-H9", "length_angstrom": 1.008}
{"bond": "N1-H10", "length_angstrom": 1.007}
{"bond": "C2-H11", "length_angstrom": 1.081}
{"bond": "C3-H12", "length_angstrom": 1.080}
{"bond": "O7-H13", "length_angstrom": 0.961}
{"bond": "O8-H14", "length_angstrom": 0.960}

{"angle": "N1-C2-C3", "value_degrees": 124.8}
{"angle": "C2-C3-O4", "value_degrees": 119.2}
{"angle": "C3-O4-P5", "value_degrees": 117.5}
{"angle": "O4-P5-O6", "value_degrees": 116.3}
{"angle": "O4-P5-O7", "value_degrees": 103.0}
{"angle": "O4-P5-O8", "value_degrees": 101.3}
{"angle": "O6-P5-O7", "value_degrees": 115.4}
{"angle": "O6-P5-O8", "value_degrees": 116.1}
{"angle": "O7-P5-O8", "value_degrees": 102.5}

N/C=C\OP(=O)(O)O

{"bond": "N1-C2", "length_angstrom": 1.412}
{"bond": "C2=C3", "length_angstrom": 1.335}
{"bond": "C3-O4", "length_angstrom": 1.380}
{"bond": "O4-P5", "length_angstrom": 1.588}
{"bond": "P5=O6", "length_angstrom": 1.460}
{"bond": "P5-O7", "length_angstrom": 1.567}
{"bond": "P5-O8", "length_angstrom": 1.568}
{"bond": "N1-H9", "length_angstrom": 1.006}
{"bond": "N1-H10", "length_angstrom": 1.016}
{"bond": "C2-H11", "length_angstrom": 1.079}
{"bond": "C3-H12", "length_angstrom": 1.076}
{"bond": "O7-H13", "length_angstrom": 0.961}
{"bond": "O8-H14", "length_angstrom": 0.977}

{"angle": "N1-C2-C3", "value_degrees": 127.3}
{"angle": "C2-C3-O4", "value_degrees": 128.2}
{"angle": "C3-O4-P5", "value_degrees": 124.1}
{"angle": "O4-P5-O6", "value_degrees": 114.1}
{"angle": "O4-P5-O7", "value_degrees": 100.7}
{"angle": "O4-P5-O8", "value_degrees": 105.3}
{"angle": "O6-P5-O7", "value_degrees": 115.7}
{"angle": "O6-P5-O8", "value_degrees": 116.1}
{"angle": "O7-P5-O8", "value_degrees": 103.0}